Distorted molecules: computed positions (bohr), displacements from the relaxed shape (bohr), forces (hartree/bohr, ±0.00018) and work on the way back, half of force times distance (hartree); atoms in the order of the SMILES, hydrogens last

CC(=O)O[C@H](C[S@@](C)=O)[S@](C)=O:

{"atoms": ["C", "C", "O", "O", "C", "C", "S", "C", "O", "S", "C", "O", "H", "H", "H", "H", "H", "H", "H", "H", "H", "H", "H", "H"],
 "positions": [[-1.071, 4.645, 4.341], [0.2, 2.646, 2.608], [2.581, 3.036, 2.32], [-1.144, 1.156, 1.875], [0.12, -0.775, 0.395], [-2.133, -2.246, -1.033], [-1.631, -1.703, -4.503], [-2.548, 1.698, -4.39], [0.945, -1.776, -5.348], [1.681, -2.971, 2.369], [4.373, -3.605, 0.143], [0.192, -5.214, 2.859], [0.08, 6.344, 4.908], [-1.57, 3.614, 6.098], [-2.937, 5.495, 3.663], [1.538, 0.174, -0.854], [-3.677, -1.964, -0.179], [-1.727, -4.33, -0.777], [-2.463, 2.112, -6.208], [-1.393, 2.593, -3.358], [-4.4, 1.92, -3.521], [3.58, -4.322, -1.639], [5.529, -5.153, 0.678], [5.509, -1.933, -0.197]],
 "displacements": [[-0.013, -0.063, -0.02], [-0.171, -0.256, -0.115], [-0.009, 0.044, 0.08], [0.028, 0.098, 0.047], [0.059, 0.036, 0.063], [-0.219, 0.029, 0.079], [0.136, -0.054, -0.033], [0.02, 0.051, -0.024], [-0.012, -0.002, -0.207], [-0.167, -0.01, -0.08], [0.075, -0.035, -0.039], [-0.156, 0.103, 0.17], [-0.014, -0.021, 0.195], [-0.082, -0.164, -0.047], [-0.101, 0.267, 0.188], [0.087, 0.107, 0.055], [0.13, -0.105, 0.242], [-0.134, -0.026, 0.13], [0.044, -0.209, 0.097], [-0.216, -0.061, -0.126], [0.061, 0.052, 0.071], [0.108, -0.24, -0.007], [0.119, -0.036, -0.272], [0.063, -0.061, -0.199]],
 "forces": [[-0.0256, 0.0171, 0.013], [0.2292, 0.2943, 0.1366], [-0.0626, -0.0381, -0.0091], [-0.1543, -0.2201, -0.107], [-0.0395, -0.023, -0.0551], [0.1903, -0.0378, -0.0574], [-0.0903, 0.0167, 0.0139], [-0.0838, -0.1069, 0.0069], [0.0495, -0.0011, 0.0073], [0.0705, 0.0229, 0.033], [-0.0332, -0.0018, -0.0217], [-0.0204, -0.0257, -0.0111], [-0.0023, -0.0272, -0.0127], [0.0022, 0.0065, -0.0071], [0.0234, -0.0192, 0.0009], [-0.0143, -0.0096, 0.0091], [-0.1284, 0.0341, 0.0507], [-0.0031, 0.0202, -0.0044], [-0.0008, 0.0298, -0.0809], [0.097, 0.069, 0.0747], [-0.0042, -0.0052, -0.0081], [-0.0027, 0.0109, 0.0], [0.008, -0.0106, 0.0241], [-0.0045, 0.0043, 0.0043]],
 "work": [[0.0005], [0.0651], [0.0009], [0.0155], [0.0033], [0.0237], [0.0068], [0.0036], [0.0011], [0.0073], [0.0008], [0.0007], [0.0009], [0.0005], [0.0037], [0.0009], [0.004], [0.0003], [0.0071], [0.0173], [0.0006], [0.0015], [0.0026], [0.0007]]}

Sum of the work: 0.1692 hartree. Energy above the relaxed shape: 0.1506 hartree

CCC[C@H](F)C(F)(F)F:

{"atoms": ["C", "C", "C", "C", "F", "C", "F", "F", "F", "H", "H", "H", "H", "H", "H", "H", "H"],
 "positions": [[-4.499, 1.178, 1.649], [-2.432, -0.547, 0.571], [-0.107, 0.365, 0.132], [1.985, -1.142, -1.039], [2.213, -3.27, 0.59], [4.646, -0.113, -1.261], [6.092, -1.885, -2.295], [5.708, 0.69, 0.563], [4.368, 1.756, -2.98], [-4.495, 2.83, 0.483], [-3.593, 1.788, 3.652], [-6.219, 0.346, 1.943], [-2.398, -2.325, 1.64], [-3.132, -1.156, -1.289], [0.863, 1.099, 2.027], [0.025, 2.322, -0.88], [1.257, -1.907, -2.837]],
 "displacements": [[-0.138, -0.096, -0.002], [0.089, 0.06, 0.076], [-0.209, -0.167, -0.045], [0.048, 0.173, -0.05], [-0.064, 0.092, -0.001], [0.114, 0.065, 0.183], [-0.026, -0.012, 0.116], [0.147, -0.025, -0.111], [0.015, 0.02, 0.106], [0.051, -0.119, 0.017], [0.123, -0.098, 0.143], [0.012, -0.102, 0.071], [-0.006, -0.037, -0.04], [0.088, 0.072, 0.056], [0.014, -0.035, 0.026], [0.019, 0.124, 0.154], [-0.001, 0.116, -0.035]],
 "forces": [[0.102, 0.0299, 0.0483], [-0.1362, -0.0821, -0.01], [0.1728, 0.1494, 0.0269], [-0.0355, -0.0538, 0.0222], [0.0054, 0.0015, -0.0086], [-0.0804, -0.0392, -0.1248], [0.0077, -0.0118, -0.0103], [0.0584, 0.0526, 0.1273], [0.0087, 0.0135, -0.011], [-0.0112, 0.0125, -0.0037], [-0.0292, -0.0077, -0.0411], [-0.0411, -0.021, 0.0028], [0.0029, 0.0045, 0.0016], [-0.0067, -0.0049, -0.0014], [-0.0196, -0.0164, -0.0261], [-0.0144, -0.0313, 0.0071], [0.0163, 0.0041, 0.0008]],
 "work": [[0.0085], [0.0089], [0.0311], [0.0061], [0.0001], [0.0173], [0.0006], [0.0034], [0.0004], [0.0011], [0.0044], [-0.0009], [0.0001], [0.0005], [0.0002], [0.0015], [-0.0002]]}

Sum of the work: 0.0831 hartree. Energy above the relaxed shape: 0.0778 hartree

N#CC(=O)CC(=O)Oc1ccccc1:

{"atoms": ["N", "C", "C", "O", "C", "C", "O", "O", "C", "C", "C", "C", "C", "C", "H", "H", "H", "H", "H", "H", "H"],
 "positions": [[-0.81, 2.025, -6.592], [-0.706, -0.123, -6.199], [-0.669, -2.854, -5.591], [0.685, -4.271, -6.738], [-2.466, -3.642, -3.524], [-2.22, -2.041, -1.168], [-3.919, -1.456, 0.196], [0.236, -1.405, -0.831], [0.77, 0.227, 1.187], [0.549, 2.73, 1.014], [1.105, 4.414, 2.812], [2.008, 3.439, 5.081], [2.291, 0.845, 5.382], [1.664, -0.789, 3.42], [-2.077, -5.608, -3.066], [-4.405, -3.475, -4.196], [-0.215, 3.514, -0.949], [0.892, 6.429, 2.574], [2.496, 4.702, 6.61], [2.997, 0.086, 7.141], [1.868, -2.811, 3.61]],
 "displacements": [[0.0, 0.0, 0.0], [0.0, 0.0, 0.0], [0.0, 0.0, 0.0], [0.0, 0.0, 0.0], [0.0, 0.0, 0.0], [0.0, 0.0, 0.0], [0.0, 0.0, 0.0], [0.0, 0.0, 0.0], [0.0, 0.0, 0.0], [0.07, -0.072, 0.179], [0.0, 0.0, 0.0], [0.0, 0.0, 0.0], [0.0, 0.0, 0.0], [0.0, 0.0, 0.0], [0.0, 0.0, 0.0], [0.0, 0.0, 0.0], [0.0, 0.0, 0.0], [0.0, 0.0, 0.0], [0.0, 0.0, 0.0], [0.0, 0.0, 0.0], [0.0, 0.0, 0.0]],
 "forces": [[0.0, 0.0004, -0.0003], [-0.0002, -0.0008, 0.0001], [0.0001, 0.0005, 0.0001], [-0.0001, 0.0, 0.0], [0.0003, 0.0004, -0.0002], [-0.0005, 0.0003, 0.0], [0.0, 0.0001, 0.0001], [0.0003, 0.0067, 0.0001], [0.0104, -0.0447, 0.022], [-0.0466, 0.0461, -0.1194], [0.0157, 0.0157, 0.045], [0.0027, 0.0046, 0.0077], [0.0, -0.0006, 0.0], [0.0017, -0.0078, 0.0031], [-0.0001, -0.0004, 0.0001], [0.0001, -0.0001, 0.0001], [0.0167, -0.0178, 0.0431], [-0.0011, -0.0019, -0.0032], [0.0003, -0.0008, 0.0009], [-0.0002, 0.0002, -0.0003], [0.0004, -0.0003, 0.001]],
 "work": [[0.0], [0.0], [0.0], [0.0], [0.0], [0.0], [0.0], [0.0], [0.0], [0.014], [0.0], [0.0], [0.0], [0.0], [0.0], [0.0], [0.0], [0.0], [0.0], [0.0], [0.0]]}

Sum of the work: 0.0140 hartree. Energy above the relaxed shape: 0.0146 hartree

C[C@H](N=[N+]=[N-])c1ccc(F)cc1:

{"atoms": ["C", "C", "N", "N", "N", "C", "C", "C", "C", "F", "C", "C", "H", "H", "H", "H", "H", "H", "H", "H"],
 "positions": [[-0.842, -0.436, -4.712], [-1.125, 1.365, -2.419], [0.427, 3.657, -2.951], [0.497, 5.195, -1.185], [0.604, 6.75, 0.286], [-0.503, 0.034, 0.01], [-2.187, -0.612, 1.997], [-1.337, -1.733, 4.081], [1.208, -2.427, 4.254], [1.828, -3.603, 6.622], [2.958, -1.8, 2.736], [2.151, -0.691, 0.306], [-1.434, 0.583, -6.425], [1.115, -0.968, -4.909], [-1.959, -2.121, -4.42], [-3.186, 1.83, -2.167], [-4.042, -0.181, 1.715], [-2.787, -2.308, 5.658], [5.029, -2.151, 3.122], [3.623, 0.016, -0.968]],
 "displacements": [[0.048, -0.009, -0.025], [0.024, 0.082, -0.019], [0.049, 0.08, 0.003], [0.129, 0.053, 0.039], [0.106, 0.054, 0.04], [-0.185, 0.022, -0.004], [-0.106, 0.021, 0.143], [0.011, 0.12, 0.014], [0.026, -0.028, -0.143], [-0.089, -0.038, 0.095], [-0.036, -0.03, 0.118], [-0.073, -0.128, -0.114], [0.073, 0.027, -0.04], [0.04, 0.02, 0.025], [0.07, -0.003, 0.009], [-0.06, -0.02, 0.028], [0.012, -0.002, 0.146], [-0.091, 0.053, 0.146], [0.077, 0.069, 0.157], [0.009, 0.057, 0.018]],
 "forces": [[-0.0043, 0.025, 0.0046], [-0.0324, -0.0124, 0.0007], [-0.0028, -0.0059, 0.0058], [-0.0076, -0.0022, -0.0033], [0.0032, -0.002, -0.0004], [0.0791, -0.0225, 0.0085], [0.04, 0.0193, -0.0518], [-0.0263, -0.0426, 0.0607], [-0.0734, -0.0353, 0.1293], [-0.0058, 0.0173, -0.0402], [0.0929, 0.0307, -0.113], [-0.0282, 0.0149, 0.0433], [0.0011, -0.0068, 0.0051], [0.0066, -0.0019, -0.0008], [-0.0037, -0.0019, -0.0004], [0.016, 0.0064, -0.0115], [-0.0511, 0.0122, -0.0011], [0.037, 0.0117, -0.0316], [-0.0302, 0.0028, -0.0053], [-0.0101, -0.0069, 0.0014]],
 "work": [[0.0003], [0.0009], [0.0003], [0.0006], [-0.0001], [0.0076], [0.0056], [0.0023], [0.0097], [0.002], [0.0088], [0.0024], [0.0002], [-0.0001], [0.0001], [0.0007], [0.0004], [0.0037], [0.0015], [0.0002]]}

Sum of the work: 0.0470 hartree. Energy above the relaxed shape: 0.0471 hartree

C#CCC[C@](N)(O)CC#C:

{"atoms": ["C", "C", "C", "C", "C", "N", "O", "C", "C", "C", "H", "H", "H", "H", "H", "H", "H", "H", "H", "H", "H"],
 "positions": [[3.519, 4.765, -3.48], [1.678, 4.513, -2.16], [-0.554, 4.226, -0.553], [-0.358, 2.142, 1.446], [-0.193, -0.536, 0.571], [1.952, -1.164, -0.792], [-2.548, -0.643, -1.238], [-0.819, -2.411, 2.597], [-1.022, -5.003, 1.668], [-1.209, -7.086, 0.764], [5.141, 4.993, -4.636], [-2.195, 3.863, -1.74], [-0.877, 6.021, 0.405], [1.357, 2.376, 2.56], [-1.979, 2.354, 2.702], [2.319, 0.029, -2.24], [1.917, -2.955, -1.46], [-2.746, -2.368, -1.773], [0.756, -2.257, 3.915], [-2.555, -1.902, 3.579], [-1.37, -8.946, 0.029]],
 "displacements": [[0.0, 0.0, 0.0], [0.0, 0.0, 0.0], [0.0, 0.0, 0.0], [0.0, 0.0, 0.0], [0.215, 0.01, 0.164], [0.0, 0.0, 0.0], [0.0, 0.0, 0.0], [0.0, 0.0, 0.0], [0.0, 0.0, 0.0], [0.0, 0.0, 0.0], [0.0, 0.0, 0.0], [0.0, 0.0, 0.0], [0.0, 0.0, 0.0], [0.0, 0.0, 0.0], [0.0, 0.0, 0.0], [0.0, 0.0, 0.0], [0.0, 0.0, 0.0], [0.0, 0.0, 0.0], [0.0, 0.0, 0.0], [0.0, 0.0, 0.0], [0.0, 0.0, 0.0]],
 "forces": [[-0.0006, -0.0003, 0.0006], [0.0001, -0.0001, -0.0002], [0.0005, -0.0032, -0.0028], [0.0137, 0.0091, 0.0137], [-0.0713, -0.0057, -0.0572], [0.0269, -0.0039, -0.0033], [0.0156, 0.0055, 0.0159], [0.0117, -0.0053, 0.0167], [0.0013, 0.0022, -0.002], [0.0002, -0.0006, 0.0003], [0.0003, 0.0001, -0.0003], [0.0002, -0.0006, 0.0001], [0.0002, -0.0008, 0.0011], [0.0007, 0.0086, 0.0044], [0.0009, -0.0029, -0.0011], [-0.0019, 0.0012, 0.0038], [-0.0015, 0.0008, 0.0035], [0.0026, -0.0007, 0.002], [-0.001, -0.0058, 0.0074], [0.0014, 0.0024, -0.0028], [-0.0001, 0.0001, 0.0002]],
 "work": [[0.0], [0.0], [0.0], [0.0], [0.0124], [0.0], [0.0], [0.0], [0.0], [0.0], [0.0], [0.0], [0.0], [0.0], [0.0], [0.0], [0.0], [0.0], [0.0], [0.0], [0.0]]}

Sum of the work: 0.0124 hartree. Energy above the relaxed shape: 0.0136 hartree